Vibrations of CC(=O)n1nnnc1Sc1ccc2nc3ncsc3cc2c1, C13H8N6OS2, computed (isolated molecules, harmonic):

Vibrational wavenumbers, cm⁻¹: 14, 24, 40, 75, 88, 116, 125, 131, 150, 170, 206, 259, 260, 278, 306, 328, 356, 407, 415, 424, 479, 491, 509, 530, 565, 575, 576, 609, 622, 667, 677, 693, 694, 715, 747, 761, 788, 844, 849, 852, 871, 881, 924, 947, 972, 978, 989, 1045, 1066, 1075, 1100, 1108, 1154, 1157, 1188, 1228, 1266, 1283, 1320, 1332, 1343, 1355, 1393, 1395, 1424, 1432, 1451, 1463, 1470, 1479, 1513, 1532, 1595, 1631, 1657, 1810, 3068, 3145, 3185, 3185, 3190, 3202, 3217, 3218
Zero-point energy: 126.7 kcal/mol
Entropy at 298.15 K (vibrations below 60 cm^-1 counted as 60): 571.7 J/(mol K)
Rotational constants (GHz): 0.855, 0.092, 0.090